Deprotonation enthalpy by substituent (calculated, gas phase, 298.15 K, ±2 kJ/mol)

| substituent | molecule | product | deprotonation enthalpy (kJ/mol) |
| --- | --- | --- | --- |
| nitro | Cc1cccc(C(=O)NC[N+](=O)[O-])c1 | Cc1cccc(C(=O)N[CH-][N+](=O)[O-])c1 | 1433 |
| formyl | Cc1cccc(C(=O)NCC=O)c1 | Cc1cccc(C(=O)N[CH-]C=O)c1 | 1454 |
| acetyl | CC(=O)CNC(=O)c1cccc(C)c1 | CC(=O)[CH-]NC(=O)c1cccc(C)c1 | 1465 |
| carboxy | Cc1cccc(C(=O)NCC(=O)O)c1 | Cc1cccc(C(=O)N[CH-]C(=O)O)c1 | 1481 |
| methoxycarbonyl | COC(=O)CNC(=O)c1cccc(C)c1 | COC(=O)[CH-]NC(=O)c1cccc(C)c1 | 1494 |
| cyano | Cc1cccc(C(=O)NCC#N)c1 | Cc1cccc(C(=O)N[CH-]C#N)c1 | 1502 |
| methylsulfonyl | Cc1cccc(C(=O)NCS(C)(=O)=O)c1 | Cc1cccc(C(=O)N[CH-]S(C)(=O)=O)c1 | 1504 |
| carbamoyl | Cc1cccc(C(=O)NCC(N)=O)c1 | Cc1cccc(C(=O)N[CH-]C(N)=O)c1 | 1505 |